Geometry and vibrations, calculated (gas phase, Å, at the energy minimum):

C(#C[C@@H]1CC[C@@H]2CCOC[C@H]2C1)c1cc[nH]c1, C15H19NO

Vibrational wavenumbers, cm⁻¹: 5, 26, 43, 100, 109, 150, 174, 236, 280, 293, 309, 342, 363, 394, 439, 443, 471, 489, 492, 495, 512, 570, 607, 635, 650, 710, 713, 780, 793, 827, 857, 863, 866, 903, 904, 927, 938, 978, 991, 999, 1019, 1038, 1062, 1088, 1092, 1096, 1115, 1126, 1140, 1159, 1161, 1169, 1195, 1217, 1232, 1242, 1264, 1284, 1299, 1307, 1323, 1333, 1335, 1346, 1364, 1373, 1380, 1388, 1393, 1399, 1408, 1412, 1424, 1475, 1480, 1485, 1491, 1497, 1501, 1509, 1530, 1600, 2296, 2955, 2962, 2972, 3013, 3022, 3024, 3024, 3027, 3038, 3069, 3072, 3076, 3087, 3091, 3106, 3258, 3275, 3280, 3695
Zero-point energy: 197.0 kcal/mol
Entropy at 298.15 K (vibrations below 60 cm^-1 counted as 60): 506.1 J/(mol K)
Rotational constants (GHz): 0.820, 0.218, 0.204

36
C(#C[C@@H]1CC[C@@H]2CCOC[C@H]2C1)c1cc[nH]c1 C15H19NO
C -1.0288 -0.7063 -1.0933
C -1.8537 1.5354 0.6179
O -1.1881 -3.0674 -1.6627
H 6.1697 1.4893 0.5319
H -3.0329 -0.7197 -0.3676
C -2.1598 -3.2915 -0.6564
H -0.5165 -1.6787 -2.9573
C 3.4284 1.5070 2.1424
H 2.7914 1.4897 3.0086
H -2.2576 -1.5885 -2.6262
H -2.5170 -0.0242 1.9535
C -1.1132 0.7094 -1.6460
H -2.1100 0.8754 -2.0670
C 1.6584 1.6474 0.3127
H 5.5039 1.4065 2.9451
C -2.0297 -0.9030 0.0450
C 4.1354 1.5797 0.0003
C -0.8734 1.7557 -0.5457
H -0.7960 -0.0680 1.5903
C -1.9762 -2.3486 0.5204
C -1.7836 0.1102 1.1550
H -0.3892 0.8503 -2.4509
C 2.9989 1.5815 0.7821
H -1.0079 -2.5443 0.9883
H -2.8643 1.7329 0.2496
H -1.6477 2.2565 1.4090
H -3.1631 -3.1576 -1.0841
H -1.0545 2.7482 -0.9660
H -0.0218 -0.8669 -0.6925
H 4.2431 1.6238 -1.0680
H -2.7512 -2.5372 1.2675
N 5.2146 1.5088 0.8326
C -1.2683 -1.7489 -2.1718
C 4.7978 1.4637 2.1370
H -2.0516 -4.3320 -0.3579
C 0.5143 1.7118 -0.0758

Clc1ncsn1, C2HClN2S

Vibrational wavenumbers, cm⁻¹: 221, 321, 466, 507, 674, 709, 830, 855, 870, 944, 1212, 1298, 1370, 1486, 3237
Zero-point energy: 21.4 kcal/mol
Entropy at 298.15 K (vibrations below 60 cm^-1 counted as 60): 308.0 J/(mol K)
Rotational constants (GHz): 7.667, 1.661, 1.365

7
Clc1ncsn1 C2HClN2S
Cl -1.4433 2.1560 -0.5396
C 1.0067 -0.6522 -0.0407
N -1.2976 -0.2130 0.5677
H 1.9920 -1.0645 -0.1898
S -0.2407 -1.4524 0.7997
C -0.6574 0.7045 -0.1113
N 0.6403 0.5216 -0.4861

COc1ccc([C@@H](Cc2cccs2)C(=O)O)cc1, C14H14O3S

Vibrational wavenumbers, cm⁻¹: 25, 28, 46, 48, 54, 88, 105, 138, 168, 180, 229, 264, 275, 319, 346, 374, 424, 428, 472, 522, 529, 547, 584, 604, 622, 630, 656, 697, 708, 720, 751, 762, 810, 823, 831, 850, 856, 869, 896, 919, 948, 985, 996, 1031, 1060, 1074, 1083, 1095, 1128, 1142, 1172, 1183, 1198, 1213, 1218, 1235, 1256, 1286, 1294, 1320, 1338, 1345, 1370, 1396, 1420, 1458, 1477, 1480, 1482, 1507, 1518, 1553, 1579, 1629, 1663, 1804, 3022, 3058, 3082, 3090, 3114, 3158, 3177, 3183, 3207, 3213, 3220, 3226, 3255, 3765
Zero-point energy: 158.5 kcal/mol
Entropy at 298.15 K (vibrations below 60 cm^-1 counted as 60): 554.2 J/(mol K)
Rotational constants (GHz): 0.918, 0.169, 0.157

32
COc1ccc([C@@H](Cc2cccs2)C(=O)O)cc1 C14H14O3S
C -1.4169 -0.0441 -1.1466
H -0.7149 -0.3290 -1.9308
O 3.8234 -2.5207 1.5121
H 5.3065 -1.9269 0.1882
C 1.8644 0.2837 0.1546
O -1.1998 2.0092 1.8254
C -2.5010 0.8260 -1.7015
H -4.0693 3.3163 -3.6481
C 2.8096 -1.7041 1.1231
H 3.9697 -0.0806 0.3019
H -4.2117 0.3227 -0.5012
H 5.3484 -1.1397 1.7853
S -2.1711 1.9417 -2.9711
O -2.3803 0.1272 1.5470
H -0.5750 -1.7867 1.2342
C -3.8033 0.9290 -1.2957
H -0.2734 1.6181 -0.3728
H -1.7791 2.0480 2.5972
C -4.5350 1.9123 -2.0184
C -3.7738 2.5436 -2.9593
C 2.9847 -0.4693 0.5082
H 5.7986 -2.8512 1.6236
C -1.5124 0.8748 1.1737
H -1.8577 -0.9585 -0.7509
C 1.5192 -2.1742 1.3794
H 2.0081 1.2461 -0.3192
C 5.1397 -2.0714 1.2570
H -5.5769 2.1365 -1.8504
C 0.5776 -0.1732 0.3990
H 1.4050 -3.1336 1.8629
C -0.6227 0.6452 -0.0269
C 0.4195 -1.4174 1.0201

N#Cc1ccc(-c2cc(C(F)(F)F)no2)cc1, C11H5F3N2O

Vibrational wavenumbers, cm⁻¹: 12, 23, 49, 69, 105, 143, 180, 205, 231, 282, 384, 402, 403, 408, 466, 467, 552, 552, 561, 571, 600, 653, 680, 728, 742, 758, 790, 815, 850, 865, 965, 973, 980, 995, 996, 1039, 1066, 1131, 1154, 1192, 1202, 1225, 1238, 1275, 1292, 1324, 1349, 1441, 1492, 1518, 1560, 1606, 1643, 1668, 2282, 3198, 3208, 3216, 3222, 3287
Zero-point energy: 89.0 kcal/mol
Entropy at 298.15 K (vibrations below 60 cm^-1 counted as 60): 494.2 J/(mol K)
Rotational constants (GHz): 1.928, 0.170, 0.160

22
N#Cc1ccc(-c2cc(C(F)(F)F)no2)cc1 C11H5F3N2O
C 3.6979 2.1128 -2.2356
H -2.3857 -0.3285 -0.5072
C 0.5868 0.2164 -0.1148
C 2.8992 0.8823 -0.2733
F -3.7532 -2.4884 2.8922
N -1.3098 -1.5828 2.3458
C -1.8135 -0.6396 0.3465
H 2.0728 -0.2002 1.3792
C -2.2611 -1.3601 1.4784
F -4.5111 -0.8264 1.7478
C -3.6519 -1.8508 1.7379
C 1.8758 0.2575 0.4216
C 1.3519 1.4337 -2.0522
C 0.3330 0.8094 -1.3540
H -0.6620 0.7823 -1.7745
C 2.6395 1.4703 -1.5118
F -4.0419 -2.6807 0.7649
H 1.1603 1.8915 -3.0112
O -0.1831 -1.0019 1.7976
H 3.8976 0.9163 0.1364
C -0.4929 -0.4437 0.6089
N 4.5514 2.6305 -2.8225